**Conformers (computed, gas phase, atoms numbered as in the SMILES, hydrogens last, from a machine-learned potential, ±0.4 kJ/mol)**

**CO[C@@H](CBr)C(=O)NCCl**

conformer: shape | energy above the lowest (kJ/mol)
1: C1-O2-C3-C4 62°; O2-C3-C4-Br5 54°; O2-C3-C6-O7 179°; C3-C6-N8-C9 176°; C6-N8-C9-Cl10 -93° | 0.00
2: C1-O2-C3-C4 155°; O2-C3-C4-Br5 -69°; O2-C3-C6-O7 163°; C3-C6-N8-C9 172°; C6-N8-C9-Cl10 -90° | 1.42
3: C1-O2-C3-C4 156°; O2-C3-C4-Br5 61°; O2-C3-C6-O7 163°; C3-C6-N8-C9 176°; C6-N8-C9-Cl10 -96° | 1.72
4: C1-O2-C3-C4 121°; O2-C3-C4-Br5 -67°; O2-C3-C6-O7 -179°; C3-C6-N8-C9 -173°; C6-N8-C9-Cl10 90° | 2.69
5: C1-O2-C3-C4 154°; O2-C3-C4-Br5 61°; O2-C3-C6-O7 166°; C3-C6-N8-C9 -171°; C6-N8-C9-Cl10 88° | 3.55

19
CO[C@@H](CBr)C(=O)NCCl conformer 1, 0.00 kJ/mol
C -0.69 1.95 1.62
O -0.64 0.98 0.58
C 0.61 0.35 0.46
C 1.06 -0.43 1.68
Br -0.28 -1.71 2.23
C 0.60 -0.57 -0.76
O 1.59 -1.19 -1.07
N -0.58 -0.63 -1.42
C -0.71 -1.38 -2.62
Cl -0.44 -0.37 -4.09
H 0.15 2.65 1.53
H -0.66 1.48 2.60
H -1.62 2.48 1.50
H 1.39 1.10 0.26
H 1.24 0.22 2.53
H 1.96 -0.99 1.43
H -1.32 -0.02 -1.11
H 0.04 -2.15 -2.63
H -1.71 -1.78 -2.71

19
CO[C@@H](CBr)C(=O)NCCl conformer 2, 1.42 kJ/mol
C 1.73 -1.46 -0.19
O 1.14 -0.61 0.77
C -0.27 -0.71 0.78
C -0.78 -0.30 2.14
Br -0.28 -1.59 3.49
C -0.92 0.19 -0.27
O -2.07 0.03 -0.62
N -0.12 1.20 -0.72
C -0.52 2.02 -1.80
Cl 0.03 1.35 -3.39
H 1.52 -2.51 0.04
H 2.81 -1.29 -0.14
H 1.38 -1.24 -1.20
H -0.59 -1.73 0.56
H -0.36 0.65 2.44
H -1.87 -0.25 2.13
H 0.85 1.17 -0.43
H -1.60 2.06 -1.84
H -0.08 3.01 -1.73

19
CO[C@@H](CBr)C(=O)NCCl conformer 3, 1.72 kJ/mol
C -1.22 1.31 1.44
O -0.53 1.46 0.20
C -0.82 0.41 -0.69
C -0.59 0.88 -2.11
Br 1.25 1.42 -2.43
C -0.01 -0.86 -0.40
O -0.35 -1.93 -0.87
N 1.08 -0.67 0.37
C 1.88 -1.75 0.81
Cl 1.43 -2.31 2.46
H -2.30 1.33 1.28
H -0.93 2.15 2.06
H -0.95 0.38 1.94
H -1.87 0.12 -0.62
H -0.80 0.08 -2.81
H -1.20 1.75 -2.32
H 1.26 0.27 0.70
H 1.72 -2.59 0.14
H 2.93 -1.47 0.86

19
CO[C@@H](CBr)C(=O)NCCl conformer 4, 2.69 kJ/mol
C 0.07 1.82 1.73
O 0.61 1.01 0.70
C -0.27 0.79 -0.38
C 0.33 1.29 -1.68
Br 0.50 3.22 -1.66
C -0.58 -0.70 -0.55
O -1.31 -1.09 -1.43
N 0.02 -1.51 0.37
C -0.05 -2.92 0.25
Cl 1.31 -3.59 -0.73
H -0.81 1.35 2.17
H -0.20 2.81 1.34
H 0.84 1.93 2.48
H -1.23 1.29 -0.20
H -0.31 1.03 -2.52
H 1.33 0.90 -1.81
H 0.71 -1.08 0.96
H 0.01 -3.39 1.22
H -0.96 -3.18 -0.28

**CO[C@@H](CC(=O)O)C(=O)NCC=O**

1: C1-O2-C3-C4 139°; O2-C3-C4-C5 -70°; C3-C4-C5-O6 -18°; C4-C5-O7-H20 178°; O2-C3-C8-O9 178° | 0.00
2: C1-O2-C3-C4 149°; O2-C3-C4-C5 62°; C3-C4-C5-O6 28°; C4-C5-O7-H20 -177°; O2-C3-C8-O9 177° | 4.90
3: C1-O2-C3-C4 78°; O2-C3-C4-C5 59°; C3-C4-C5-O6 26°; C4-C5-O7-H20 -177°; O2-C3-C8-O9 -174° | 5.44
4: C1-O2-C3-C4 166°; O2-C3-C4-C5 54°; C3-C4-C5-O6 3°; C4-C5-O7-H20 -179°; O2-C3-C8-O9 146°; hydrogen bond N10-H···O6 2.03 Å | 8.43
5: C1-O2-C3-C4 160°; O2-C3-C4-C5 180°; C3-C4-C5-O6 -116°; C4-C5-O7-H20 -177°; O2-C3-C8-O9 160° | 10.33